Electron affinities of radicals (calculated, isolated molecules, 298.15 K, ±2 kJ/mol)

radical	anion	electron affinity (kJ/mol)
[CH2]C(=O)OC(CC)CC=C	C=CCC(CC)OC([CH2-])=O	178.3